Relaxed molecules, calculated positions (Å). Atoms in the order of the SMILES, hydrogens last

{"atoms": ["C", "S", "C", "C", "C", "C", "S", "C", "C", "H", "H", "H", "H", "H", "H", "H", "H"],
 "positions": [[-1.112, 0.453, -2.936], [-1.789, -0.677, -1.699], [-0.696, -0.361, -0.345], [-0.572, 0.914, 0.209], [0.269, 1.136, 1.288], [0.985, 0.078, 1.852], [2.028, 0.436, 3.226], [0.85, -1.2, 1.316], [0.023, -1.413, 0.219], [-1.74, 0.351, -3.818], [-0.089, 0.182, -3.184], [-1.155, 1.482, -2.591], [-1.144, 1.736, -0.198], [0.36, 2.131, 1.705], [2.45, -0.816, 3.425], [1.398, -2.03, 1.741], [-0.064, -2.403, -0.208]]}

Bonds of each atom but hydrogen, with their lengths:
C1: S2 1.807, H10 1.088, H11 1.087, H12 1.086
S2: C1 1.807, C3 1.769
C3: S2 1.769, C4 1.396, C9 1.393
C4: C3 1.396, C5 1.386, H13 1.081
C5: C4 1.386, C6 1.396, H14 1.083
C6: C5 1.396, S7 1.762, C8 1.392
S7: C6 1.762, H15 1.336
C8: C6 1.392, C9 1.390, H16 1.082
C9: C3 1.393, C8 1.390, H17 1.082

Aromatic bonds: C3:C4, C3:C9, C4:C5, C5:C6, C6:C8, C8:C9

SMILES: CSc1ccc(S)cc1


{"atoms": ["C", "C", "C", "C", "C", "C", "N", "C", "C", "C", "O", "H", "H", "H", "H", "H", "H", "H", "H", "H", "H", "H", "H", "H"],
 "positions": [[-1.103, -3.695, 3.318], [-1.331, -2.794, 2.363], [-1.233, -1.309, 2.564], [-0.167, -0.707, 1.7], [-0.386, 0.21, 0.749], [0.691, 0.753, -0.062], [0.472, 1.641, -0.951], [1.617, 2.112, -1.696], [1.416, 2.01, -3.203], [0.01, 2.095, -3.723], [2.378, 1.893, -3.927], [-1.18, -4.754, 3.122], [-0.839, -3.391, 4.323], [-1.592, -3.126, 1.364], [-2.19, -0.835, 2.332], [-1.01, -1.109, 3.614], [0.845, -1.065, 1.862], [-1.38, 0.591, 0.553], [1.699, 0.367, 0.13], [1.744, 3.179, -1.488], [2.553, 1.603, -1.445], [-0.496, 2.962, -3.3], [0.028, 2.145, -4.807], [-0.55, 1.221, -3.391]]}

Bonds of each atom but hydrogen, with their lengths:
C1: C2 1.333, H12 1.080, H13 1.083
C2: C1 1.333, C3 1.502, H14 1.085
C3: C2 1.502, C4 1.498, H15 1.093, H16 1.092
C4: C3 1.498, C5 1.339, H17 1.086
C5: C4 1.339, C6 1.453, H18 1.082
C6: C5 1.453, N7 1.275, H19 1.096
N7: C6 1.275, C8 1.445
C8: N7 1.445, C9 1.524, H20 1.094, H21 1.095
C9: C8 1.524, C10 1.501, O11 1.210
C10: C9 1.501, H22 1.089, H23 1.085, H24 1.090
O11: C9 1.210

Double bonds: C1=C2, C4=C5, C6=N7, C9=O11

C4=C5 E: C3 and C6 on opposite sides
C6=N7 E: C5 and C8 on opposite sides

SMILES: C=CC/C=C/C=N/CC(C)=O